# Cross cut from silicon carbide, C11H34Si10, heated, 1.5 ps at each temperature, computed

| temperature (K) | bonds left from before heating | pieces | outcome |
| --- | --- | --- | --- |
| 300 | 100% | 1 | holds its shape |
| 700 | 100% | 1 | holds its shape |
| 1100 | 100% | 1 | holds its shape |
| 1600 | 100% | 1 | holds its shape |
| 2200 | 100% | 1 | holds its shape |

# Tree cut from silicon carbide, C14H36Si13, heated, 1.5 ps at each temperature

temperature (K): 300, 700, 1100, 1600, 2200
bonds left from before heating: 100%, 100%, 100%, 100%, 99%
pieces: 1, 1, 1, 1, 2
outcome: holds its shape, holds its shape, holds its shape, holds its shape, loses a piece

Pieces at the end of 2200 K: C14H35Si13 and H